Computed tautomers (gas phase, 298.15 K, ±0.5 kcal/mol):

| tautomer A | tautomer B | ΔH (A to B) (kcal/mol) | ΔG (A to B) (kcal/mol) | B at equilibrium (%) |
| --- | --- | --- | --- | --- |
| C=CC(CN)OC(=O)CC1CC1 | C=CC(CN)OC(O)=CC1CC1 | 22.9 | 23.4 | <1 |
| C=CC(CN)OC(=O)CC1CCC1 | C=CC(CN)OC(O)=CC1CCC1 | 23.7 | 24.2 | <1 |
| C=CC(CN)OC(C)=O | C=CC(CN)OC(=C)O | 24.3 | 26.0 | <1 |
| C=CC(CO)OC(=O)CB(O)O | C=CC(CO)OC(O)=CB(O)O | 20.9 | 20.1 | <1 |